# Calculated conformers (isolated molecules, atoms numbered as in the SMILES, hydrogens last, ±0.004 eV)

## C[Si](C)(C)/C(C#C[N+](=O)[O-])=C/c1ccc(/C=N\c2cscn2)cn1

conformer: shape | energy above the lowest (eV)
1: C1-Si2-C5-C6 -58°; C5-C11-C12-C13 155°; C14-C15-C16-N17 -150°; C16-N17-C18-C19 -135° | 0.000
2: C1-Si2-C5-C6 179°; C5-C11-C12-C13 0°; C14-C15-C16-N17 -28°; C16-N17-C18-C19 135° | 0.004
3: C1-Si2-C5-C6 -60°; C5-C11-C12-C13 -8°; C14-C15-C16-N17 -151°; C16-N17-C18-C19 -139° | 0.021
4: C1-Si2-C5-C6 -180°; C5-C11-C12-C13 176°; C14-C15-C16-N17 24°; C16-N17-C18-C19 -132° | 0.043

## C[Si](C)(C)/C(C#C[N+](=O)[O-])=C\c1ccc(/C=N\c2cscn2)cn1

1: C1-Si2-C5-C6 -106°; C5-C11-C12-C13 171°; C14-C15-C16-N17 -151°; C16-N17-C18-C19 -136° | 0.000
2: C1-Si2-C5-C6 -1°; C5-C11-C12-C13 175°; C14-C15-C16-N17 -149°; C16-N17-C18-C19 -140° | 0.008
3: C1-Si2-C5-C6 0°; C5-C11-C12-C13 -179°; C14-C15-C16-N17 -28°; C16-N17-C18-C19 135° | 0.026

## C[Si](C)(C)[C@H](C(=O)c1c[nH]c(Br)c1)c1nncc2ccccc12

1: C1-Si2-C5-C6 -57°; Si2-C5-C6-O7 -16°; C5-C6-C8-C9 -2°; Si2-C5-C14-N15 -101° | 0.000
2: C1-Si2-C5-C6 -62°; Si2-C5-C6-O7 -86°; C5-C6-C8-C9 -173°; Si2-C5-C14-N15 8° | 0.042
3: C1-Si2-C5-C6 64°; Si2-C5-C6-O7 -13°; C5-C6-C8-C9 177°; Si2-C5-C14-N15 -99° | 0.047
4: C1-Si2-C5-C6 -176°; Si2-C5-C6-O7 -85°; C5-C6-C8-C9 6°; Si2-C5-C14-N15 6° | 0.053

## C[Si](C)(C)[C@H](C(=O)c1ccccc1)n1nnnc1C(F)F

1: C1-Si2-C5-C6 -71°; Si2-C5-C6-O7 -96°; C5-C6-C8-C9 -148°; Si2-C5-N14-N15 28°; N17-C18-C19-F20 -117° | 0.000
2: C1-Si2-C5-C6 -57°; Si2-C5-C6-O7 -97°; C5-C6-C8-C9 -151°; Si2-C5-N14-N15 -6°; N17-C18-C19-F20 -147° | 0.067
3: C1-Si2-C5-C6 163°; Si2-C5-C6-O7 32°; C5-C6-C8-C9 147°; Si2-C5-N14-N15 67°; N17-C18-C19-F20 -124° | 0.076
4: C1-Si2-C5-C6 135°; Si2-C5-C6-O7 -112°; C5-C6-C8-C9 -153°; Si2-C5-N14-N15 -102°; N17-C18-C19-F20 29° | 0.082
5: C1-Si2-C5-C6 33°; Si2-C5-C6-O7 -103°; C5-C6-C8-C9 -148°; Si2-C5-N14-N15 -111°; N17-C18-C19-F20 -30° | 0.150

## C[Si](C)(C)[C@H](C(=O)c1cnns1)c1c(F)cnnc1C(F)(F)F

1: C1-Si2-C5-C6 21°; Si2-C5-C6-O7 -103°; C5-C6-C8-C9 20°; Si2-C5-C13-C14 60°; N18-C19-C20-F21 -121° | 0.000
2: C1-Si2-C5-C6 144°; Si2-C5-C6-O7 -100°; C5-C6-C8-C9 -158°; Si2-C5-C13-C14 59°; N18-C19-C20-F21 1° | 0.034
3: C1-Si2-C5-C6 -72°; Si2-C5-C6-O7 17°; C5-C6-C8-C9 -18°; Si2-C5-C13-C14 77°; N18-C19-C20-F21 -5° | 0.092
4: C1-Si2-C5-C6 5°; Si2-C5-C6-O7 -116°; C5-C6-C8-C9 21°; Si2-C5-C13-C14 -106°; N18-C19-C20-F21 -69° | 0.176

## C[Si](C)(C)/C(CC(=O)NCc1ncccn1)=N/O

1: C1-Si2-C5-C6 -54°; Si2-C5-C6-C7 -89°; C5-C6-C7-O8 101°; C6-C7-N9-C10 168°; C7-N9-C10-C11 -74°; hydrogen bond N9-H···O18 2.10 Å | 0.000
2: C1-Si2-C5-C6 -160°; Si2-C5-C6-C7 -82°; C5-C6-C7-O8 101°; C6-C7-N9-C10 175°; C7-N9-C10-C11 -177°; hydrogen bond N9-H···O18 2.23 Å | 0.008
3: C1-Si2-C5-C6 -72°; Si2-C5-C6-C7 81°; C5-C6-C7-O8 -110°; C6-C7-N9-C10 -170°; C7-N9-C10-C11 133°; hydrogen bond N9-H···O18 2.16 Å | 0.024
4: C1-Si2-C5-C6 180°; Si2-C5-C6-C7 -88°; C5-C6-C7-O8 121°; C6-C7-N9-C10 -169°; C7-N9-C10-C11 75°; hydrogen bond N9-H···O18 2.10 Å | 0.047